Conformers of NCC(F)F, computed (isolated molecules, atoms numbered as in the SMILES, hydrogens last, machine-learned potential, ±0.1 kcal/mol):

conformer: shape | ΔE (kcal/mol)
- 1: H6-N1-C2-C3 -59°; N1-C2-C3-F4 59° | 0.00
- 2: H6-N1-C2-C3 -70°; N1-C2-C3-F4 -179° | 0.27
- 3: H6-N1-C2-C3 -141°; N1-C2-C3-F4 71° | 2.40